## Computed effects of one substituent (isolated molecules, 298.15 K, ±0.6 kcal/mol)

### Bond dissociation enthalpy

substituent: molecule | product | bond dissociation enthalpy (kcal/mol)
- H: CCCCCNC(C)=O | [CH2]CCC + [CH2]NC(C)=O | 83.0
- dimethylamino: CC(=O)NCCCCCN(C)C | [CH2]NC(C)=O + [CH2]CCCN(C)C | 83.2
- amino: CC(=O)NCCCCCN | [CH2]NC(C)=O + [CH2]CCCN | 83.4
- methyl: CCCCCCNC(C)=O | [CH2]CCCC + [CH2]NC(C)=O | 83.5
- methylthio: CSCCCCCNC(C)=O | [CH2]CCCSC + [CH2]NC(C)=O | 83.6
- tert-butyl: CC(=O)NCCCCCC(C)(C)C | [CH2]NC(C)=O + [CH2]CCCC(C)(C)C | 83.7
- phenyl: CC(=O)NCCCCCc1ccccc1 | [CH2]NC(C)=O + [CH2]CCCc1ccccc1 | 83.8
- bromo: CC(=O)NCCCCCBr | [CH2]NC(C)=O + [CH2]CCCBr | 84.3
- hydroxymethyl: CC(=O)NCCCCCCO | [CH2]NC(C)=O + [CH2]CCCCO | 84.7
- methylsulfonyl: CC(=O)NCCCCCS(C)(=O)=O | [CH2]NC(C)=O + [CH2]CCCS(C)(=O)=O | 85.0
- acetamido: CC(=O)NCCCCCNC(C)=O | [CH2]NC(C)=O + [CH2]CCCNC(C)=O | 85.9
- carbamoyl: CC(=O)NCCCCCC(N)=O | [CH2]NC(C)=O + [CH2]CCCC(N)=O | 87.2

### Imine formation with methylamine with CN

substituent: molecule | product | reaction enthalpy (kcal/mol)
- acetoxy: COc1ccc(CC(=O)COC(C)=O)cc1 | CN=C(COC(C)=O)Cc1ccc(OC)cc1 + O | -1.4
- hydroxymethyl: COc1ccc(CC(=O)CCO)cc1 | CN=C(CCO)Cc1ccc(OC)cc1 + O | -0.7
- hydroxy: COc1ccc(CC(=O)CO)cc1 | CN=C(CO)Cc1ccc(OC)cc1 + O | -0.6
- H: COc1ccc(CC(C)=O)cc1 | CN=C(C)Cc1ccc(OC)cc1 + O | -0.6
- cyclopropyl: COc1ccc(CC(=O)CC2CC2)cc1 | CN=C(Cc1ccc(OC)cc1)CC1CC1 + O | 0.2
- methyl: CCC(=O)Cc1ccc(OC)cc1 | CCC(Cc1ccc(OC)cc1)=NC + O | 0.4